## Calculated conformers of C=C/C=C(/C=O)C(=O)O (gas phase, atoms numbered as in the SMILES, hydrogens last, from a machine-learned potential, ±0.4 kJ/mol)

conformer  shape                                                                                                 ΔE (kJ/mol)
1          C1-C2-C3-C4 180°; C3-C4-C5-O6 180°; C3-C4-C7-O8 1°; C4-C7-O9-H15 -1°; hydrogen bond O9-H···O6 1.72 Å  0.0
2          C1-C2-C3-C4 180°; C3-C4-C5-O6 1°; C3-C4-C7-O8 1°; C4-C7-O9-H15 180°                                   11.5
3          C1-C2-C3-C4 -179°; C3-C4-C5-O6 1°; C3-C4-C7-O8 179°; C4-C7-O9-H15 -180°                               12.7
4          C1-C2-C3-C4 178°; C3-C4-C5-O6 -172°; C3-C4-C7-O8 42°; C4-C7-O9-H15 -179°                              18.9
5          C1-C2-C3-C4 179°; C3-C4-C5-O6 -175°; C3-C4-C7-O8 -117°; C4-C7-O9-H15 179°                             23.8